**Bonds broken and formed, calculated (isolated molecules, 298.15 K, bond dissociation enthalpies in kcal/mol, machine-learned potential, ±0.5 kcal/mol)**

NCc1cscn1 + [H][H] (hydrogen) -> Cc1cscn1 + N (ammonia); broken C-N in NCc1cscn1 74.7, H-H in [H][H] (hydrogen) 104.1; formed C-H in Cc1cscn1 90.9, N-H in N (ammonia) 107.2; ΔH 178.8 - 198.1 = -19.3 kcal/mol

Fc1ccc(CBC2CC2)cc1 + [H][H] (hydrogen) -> CBC1CC1 + Fc1ccccc1 (fluorobenzene); broken C-C in Fc1ccc(CBC2CC2)cc1 96.1, H-H in [H][H] (hydrogen) 104.1; formed C-H in CBC1CC1 95.5, C-H in Fc1ccccc1 (fluorobenzene) 113.7; ΔH 200.2 - 209.2 = -9.0 kcal/mol

CC(C)COc1cccc(C(=O)O)c1 + CCl (chloromethane) -> Cc1cccc(OCC(C)C)c1 + O=C(O)Cl; broken C-C in CC(C)COc1cccc(C(=O)O)c1 107.1, C-Cl in CCl (chloromethane) 83.6; formed C-C in Cc1cccc(OCC(C)C)c1 102.9, C-Cl in O=C(O)Cl 84.1; ΔH 190.7 - 187.0 = 3.7 kcal/mol